**Geometry and vibrations of C#CN1C[C@@H](C=O)CC1=O, C7H7NO2, computed (isolated molecules, Å, at the energy minimum)**

17
C#CN1C[C@@H](C=O)CC1=O
C 3.2820 0.5171 1.1417
C 2.1422 0.4633 0.7590
N 0.8774 0.3820 0.3052
C 0.5238 -0.3880 -0.8846
C -1.0036 -0.3945 -0.8416
C -1.5467 -1.6350 -0.1625
O -0.8861 -2.5919 0.1487
C -1.3796 0.8559 -0.0396
C -0.1603 1.1460 0.8160
O -0.0829 1.9016 1.7495
H 4.2801 0.5664 1.4966
H 0.9293 -1.3941 -0.8142
H 0.9053 0.1017 -1.7811
H -1.4376 -0.3707 -1.8425
H -2.6335 -1.6097 0.0377
H -2.2565 0.7313 0.5935
H -1.5533 1.7187 -0.6819

Harmonic vibrations (cm^-1): 52, 76, 118, 135, 154, 297, 340, 399, 428, 495, 540, 572, 615, 659, 673, 679, 784, 844, 907, 957, 1008, 1059, 1084, 1100, 1194, 1228, 1246, 1268, 1296, 1326, 1363, 1413, 1426, 1478, 1526, 1787, 1805, 2212, 2928, 3055, 3068, 3076, 3122, 3129, 3474
Zero-point energy: 80.6 kcal/mol
Entropy at 298.15 K (vibrations below 60 cm^-1 counted as 60): 402.3 J/(mol K)
Rotational constants (GHz): 2.096, 1.091, 0.851